Reaction energies, computed (isolated molecules, 298.15 K, ±0.7 kcal/mol)

{"reaction": "O=[N+]([O-])N1CCCCC1 + chlorine (ClCl) → O=[N+]([O-])N1CCCCC1Cl + hydrogen chloride (Cl)", "reaction_enthalpy_kcal_per_mol": -31.9}
{"reaction": "O=[N+]([O-])N1CCCCC1 + chlorine (ClCl) → O=[N+]([O-])N1CCCC(Cl)C1 + hydrogen chloride (Cl)", "reaction_enthalpy_kcal_per_mol": -30.5}
{"reaction": "COC(=O)c1cc(C(F)(F)F)[nH]n1 + nitric acid (O[N+](=O)[O-]) → COC(=O)c1n[nH]c(C(F)(F)F)c1[N+](=O)[O-] + water (O)", "reaction_enthalpy_kcal_per_mol": -17.6}
{"reaction": "COC(=O)c1cc(C(F)(F)F)[nH]n1 + water (O) → methanol (CO) + O=C(O)c1cc(C(F)(F)F)[nH]n1", "reaction_enthalpy_kcal_per_mol": 5.1}
{"reaction": "COC(=O)c1cc(C(F)(F)F)[nH]n1 + chlorine (ClCl) → COC(=O)c1n[nH]c(C(F)(F)F)c1Cl + hydrogen chloride (Cl)", "reaction_enthalpy_kcal_per_mol": -22.3}
{"reaction": "COC(=O)c1cc(C(F)(F)F)[nH]n1 + methane (C) → COC(=O)c1cc(C)[nH]n1 + fluoroform (FC(F)F)", "reaction_enthalpy_kcal_per_mol": 0.4}
{"reaction": "C=CCNS(=O)(=O)CN(C)C + water (O) → CN(C)CS(=O)(=O)NCCCO", "reaction_enthalpy_kcal_per_mol": -13.0}
{"reaction": "C=CCNS(=O)(=O)CN(C)C + hydrogen chloride (Cl) → CC(Cl)CNS(=O)(=O)CN(C)C", "reaction_enthalpy_kcal_per_mol": -18.6}
{"reaction": "C=CCNS(=O)(=O)CN(C)C + hydrogen bromide (Br) → CC(Br)CNS(=O)(=O)CN(C)C", "reaction_enthalpy_kcal_per_mol": -20.7}
{"reaction": "C=CCNS(=O)(=O)CN(C)C + methane (C) → ethylene (C=C) + CCNS(=O)(=O)CN(C)C", "reaction_enthalpy_kcal_per_mol": 4.4}
{"reaction": "CC(C)c1nc(S)cs1 + chlorine (ClCl) → CC(C)c1nc(S)c(Cl)s1 + hydrogen chloride (Cl)", "reaction_enthalpy_kcal_per_mol": -25.0}
{"reaction": "CC(C)c1nc(S)cs1 + nitric acid (O[N+](=O)[O-]) → CC(C)c1nc(S)c([N+](=O)[O-])s1 + water (O)", "reaction_enthalpy_kcal_per_mol": -26.6}
{"reaction": "CC(C)c1nc(S)cs1 + chlorine (ClCl) → CC(CCl)c1nc(S)cs1 + hydrogen chloride (Cl)", "reaction_enthalpy_kcal_per_mol": -28.3}
{"reaction": "CC(C)c1nc(S)cs1 + methane (C) → ethane (CC) + CCc1nc(S)cs1", "reaction_enthalpy_kcal_per_mol": 4.5}
{"reaction": "C[Si](C)(C)COCc1ccc(N)cc1 + nitric acid (O[N+](=O)[O-]) → C[Si](C)(C)COCc1ccc(N)c([N+](=O)[O-])c1 + water (O)", "reaction_enthalpy_kcal_per_mol": -32.8}
{"reaction": "C[Si](C)(C)COCc1ccc(N)cc1 + chlorine (ClCl) → C[Si](C)(C)COC(Cl)c1ccc(N)cc1 + hydrogen chloride (Cl)", "reaction_enthalpy_kcal_per_mol": -34.1}
{"reaction": "C[Si](C)(C)COCc1ccc(N)cc1 + nitric acid (O[N+](=O)[O-]) → C[Si](C)(C)COCc1ccc(N)cc1[N+](=O)[O-] + water (O)", "reaction_enthalpy_kcal_per_mol": -29.3}
{"reaction": "C[Si](C)(C)COCc1ccc(N)cc1 + chlorine (ClCl) → C[Si](C)(C)COCc1ccc(N)c(Cl)c1 + hydrogen chloride (Cl)", "reaction_enthalpy_kcal_per_mol": -30.8}
{"reaction": "Nc1cccc(NCCO)c1 + nitric acid (O[N+](=O)[O-]) → Nc1cccc(NCCO)c1[N+](=O)[O-] + water (O)", "reaction_enthalpy_kcal_per_mol": -32.2}
{"reaction": "Nc1cccc(NCCO)c1 + methane (C) → ethanol (CCO) + CNc1cccc(N)c1", "reaction_enthalpy_kcal_per_mol": 5.1}
{"reaction": "Nc1cccc(NCCO)c1 + nitric acid (O[N+](=O)[O-]) → Nc1cc(NCCO)ccc1[N+](=O)[O-] + water (O)", "reaction_enthalpy_kcal_per_mol": -35.4}
{"reaction": "Nc1cccc(NCCO)c1 → C=CNc1cccc(N)c1 + water (O)", "reaction_enthalpy_kcal_per_mol": 5.0}
{"reaction": "CC(=O)Oc1ccc2c(C=O)c[nH]c2c1 + chlorine (ClCl) → O=Cc1c[nH]c2cc(OC(=O)CCl)ccc12 + hydrogen chloride (Cl)", "reaction_enthalpy_kcal_per_mol": -22.4}
{"reaction": "CC(=O)Oc1ccc2c(C=O)c[nH]c2c1 + nitric acid (O[N+](=O)[O-]) → CC(=O)Oc1cc2[nH]cc(C=O)c2cc1[N+](=O)[O-] + water (O)", "reaction_enthalpy_kcal_per_mol": -26.3}
{"reaction": "CC(=O)Oc1ccc2c(C=O)c[nH]c2c1 + chlorine (ClCl) → CC(=O)Oc1cc2[nH]cc(C=O)c2cc1Cl + hydrogen chloride (Cl)", "reaction_enthalpy_kcal_per_mol": -27.8}
{"reaction": "CC(=O)Oc1ccc2c(C=O)c[nH]c2c1 + water (O) → CC(=O)Oc1ccc2c(C(O)O)c[nH]c2c1", "reaction_enthalpy_kcal_per_mol": -1.9}
{"reaction": "COC(=O)c1cscc1OC(C)=O + chlorine (ClCl) → COC(=O)c1c(OC(C)=O)csc1Cl + hydrogen chloride (Cl)", "reaction_enthalpy_kcal_per_mol": -22.3}
{"reaction": "COC(=O)c1cscc1OC(C)=O + nitric acid (O[N+](=O)[O-]) → COC(=O)c1csc([N+](=O)[O-])c1OC(C)=O + water (O)", "reaction_enthalpy_kcal_per_mol": -22.7}
{"reaction": "COC(=O)c1cscc1OC(C)=O + chlorine (ClCl) → CC(=O)Oc1cscc1C(=O)OCCl + hydrogen chloride (Cl)", "reaction_enthalpy_kcal_per_mol": -28.2}
{"reaction": "COC(=O)c1cscc1OC(C)=O + water (O) → CC(=O)Oc1cscc1C(=O)O + methanol (CO)", "reaction_enthalpy_kcal_per_mol": 5.0}
{"reaction": "CC(=O)CCN(C=O)CN + hydrogen ([H][H]) → CC(O)CCN(C=O)CN", "reaction_enthalpy_kcal_per_mol": -13.3}
{"reaction": "CC(=O)CCN(C=O)CN + hydrogen cyanide (C#N) → CC(O)(C#N)CCN(C=O)CN", "reaction_enthalpy_kcal_per_mol": -11.9}
{"reaction": "CC(=O)CCN(C=O)CN + hydrogen peroxide (OO) → CC(=O)CCN(CN)C(=O)O + water (O)", "reaction_enthalpy_kcal_per_mol": -82.4}
{"reaction": "CC(=O)CCN(C=O)CN + chlorine (ClCl) → CC(=O)CCN(C=O)C(N)Cl + hydrogen chloride (Cl)", "reaction_enthalpy_kcal_per_mol": -34.5}
{"reaction": "CC(=O)OCOC(=O)C(C)O → CC(=O)OCOC(=O)C(C)=O + hydrogen ([H][H])", "reaction_enthalpy_kcal_per_mol": 22.1}
{"reaction": "CC(=O)OCOC(=O)C(C)O + water (O) → CC(=O)OCO + lactic acid (CC(O)C(=O)O)", "reaction_enthalpy_kcal_per_mol": -1.4}
{"reaction": "CC(=O)OCOC(=O)C(C)O + water (O) → acetic acid (CC(=O)O) + CC(O)C(=O)OCO", "reaction_enthalpy_kcal_per_mol": -1.5}
{"reaction": "CC(=O)OCOC(=O)C(C)O + chlorine (ClCl) → CC(=O)OC(Cl)OC(=O)C(C)O + hydrogen chloride (Cl)", "reaction_enthalpy_kcal_per_mol": -27.4}
{"reaction": "N#Cc1ccc2nc(CN)[nH]c2c1 + chlorine (ClCl) → N#Cc1cc2[nH]c(CN)nc2cc1Cl + hydrogen chloride (Cl)", "reaction_enthalpy_kcal_per_mol": -26.8}
{"reaction": "N#Cc1ccc2nc(CN)[nH]c2c1 + methane (C) → methylamine (CN) + Cc1nc2ccc(C#N)cc2[nH]1", "reaction_enthalpy_kcal_per_mol": 5.8}
{"reaction": "N#Cc1ccc2nc(CN)[nH]c2c1 + chlorine (ClCl) → N#Cc1ccc2nc(C(N)Cl)[nH]c2c1 + hydrogen chloride (Cl)", "reaction_enthalpy_kcal_per_mol": -30.7}
{"reaction": "N#Cc1ccc2nc(CN)[nH]c2c1 + methane (C) → hydrogen cyanide (C#N) + Cc1ccc2nc(CN)[nH]c2c1", "reaction_enthalpy_kcal_per_mol": 10.6}
{"reaction": "CSC(CC1CO1)OC(C)=O + methane (C) → ethane (CC) + CSC(CC1CO1)OC=O", "reaction_enthalpy_kcal_per_mol": 10.2}
{"reaction": "CSC(CC1CO1)OC(C)=O + chlorine (ClCl) → CSC(CC1CO1)OC(=O)CCl + hydrogen chloride (Cl)", "reaction_enthalpy_kcal_per_mol": -23.4}
{"reaction": "CSC(CC1CO1)OC(C)=O + hydrogen peroxide (OO) → CC(=O)OC(CC1CO1)S(C)=O + water (O)", "reaction_enthalpy_kcal_per_mol": -49.9}
{"reaction": "CSC(CC1CO1)OC(C)=O + methane (C) → methyloxirane (CC1CO1) + CSC(C)OC(C)=O", "reaction_enthalpy_kcal_per_mol": 2.3}